Conformers of CS/C=C\c1ccco1 (calculated, isolated molecules, atoms numbered as in the SMILES, hydrogens last, ±0.1 kcal/mol)

| conformer | shape | ΔE (kcal/mol) |
| --- | --- | --- |
| 1 | C1-S2-C3-C4 177°; C3-C4-C5-C6 2° | 0.00 |
| 2 | C1-S2-C3-C4 180°; C3-C4-C5-C6 180° | 0.69 |
| 3 | C1-S2-C3-C4 64°; C3-C4-C5-C6 9° | 2.98 |
| 4 | C1-S2-C3-C4 55°; C3-C4-C5-C6 -173° | 4.36 |